## Enthalpies of isomers (calculated, isolated molecules, 298.15 K)

### C7H15NO (±0.8 kJ/mol)

isomer: ΔH relative to the lowest isomer listed (kJ/mol)
- CO[C@H]1CCC[C@H](C)N1: 0.0
- CO[C@H]1CCC[C@@H](C)N1: 10.8

### C10H13NO2S (±1 kJ/mol)

- CO[C@H]1S[C@H](C=O)C[C@H]2C[C@@H]2[C@@H]1C#N: 19.4
- CO[C@H]1S[C@H](C=O)C[C@@H]2C[C@@H]2[C@H]1C#N: 0.0
- CO[C@H]1S[C@@H](C=O)C[C@H]2C[C@H]2[C@H]1C#N: 14.8
- CO[C@H]1S[C@H](C=O)C[C@H]2C[C@@H]2[C@H]1C#N: 24.2

### C8H11NO3 (±2 kJ/mol)

- C=CN1C[C@H](C(=O)OC)CC1=O: 41.8
- NC(=O)/C=C(\CC(=O)O)C1CC1: 55.5
- NC(=O)[C@H]1C[C@H](C=O)CCC1=O: 2.3
- CC(=O)[C@H](O)CC(=O)CCC#N: 75.7
- COC(=O)C1=CCC[C@H]1C(N)=O: 0.0
- CC(=O)O[C@H]1C(=O)N[C@H]1C1CC1: 138.2
- CC#CCC(=O)NCOC(C)=O: 118.1
- C=C/C=C(\C(N)=O)C(=O)COC: 161.7
- CC(=O)CC[C@H](C#N)CC(=O)O: 6.7
- C=C[C@H]1C[C@@H](NC(C)=O)C(=O)O1: 31.9
- CC(C)(C)c1coc(C(=O)O)n1: 22.0
- CC(=O)N1CC[C@H](C=O)CC1=O: 12.0